Geometry, computed (isolated molecules, Å, at the energy minimum)

**CN(C)[C@@H]1CC[C@@H](NS(=O)(=O)c2nnc(O)n2CO)[C@H](CO)[C@@H]1S, C12H23N5O5S2**

Rotational constants (GHz): 0.421, 0.119, 0.108

47
CN(C)[C@@H]1CC[C@@H](NS(=O)(=O)c2nnc(O)n2CO)[C@H](CO)[C@@H]1S C12H23N5O5S2
C -0.717 0.699 -0.379
N -0.546 -1.804 3.759
N -2.586 -0.960 3.964
H 1.622 1.307 -5.720
O -1.232 -1.410 0.805
H -2.613 -0.318 -0.298
H -1.154 1.707 -0.431
S 0.119 -1.441 -1.940
C -0.502 0.278 -1.838
C -1.746 -0.165 0.351
H -0.490 0.693 -5.747
N -1.717 0.065 3.632
C 0.613 0.814 0.366
H 2.514 1.772 0.144
C 1.766 1.353 -1.837
O 1.910 -0.371 2.719
O -2.255 -3.275 4.314
O 1.008 1.513 4.083
O 0.767 -3.321 5.008
H 0.024 -3.849 5.311
C -1.852 -2.032 4.021
H -1.482 0.291 -2.311
H 0.419 -1.355 -3.244
C 1.621 1.604 -4.674
C 0.476 -2.845 3.729
H 1.442 2.689 -4.626
H -0.123 2.138 1.890
H 1.145 2.762 -0.333
H 2.398 2.104 -2.306
H -1.071 1.973 -4.666
N 0.429 1.311 1.727
H -0.055 2.237 -2.539
C -0.527 -0.453 3.519
C 0.438 1.245 -2.578
C -0.659 0.953 -4.705
H 1.066 -0.172 0.456
H -3.207 -3.234 4.454
H 0.100 -3.634 3.079
S 0.863 0.537 3.062
H 2.287 0.396 -1.898
N 0.597 0.839 -3.976
H -1.141 -1.993 0.046
H -2.086 0.350 1.247
H -1.403 0.265 -4.311
H 2.606 1.395 -4.268
H 1.376 -2.408 3.318
C 1.559 1.749 -0.379

**CN(C)[C@@H]1CC[C@@H](NS(=O)(=O)c2nnc(O)n2CO)[C@H](CO)[C@H]1S, C12H23N5O5S2**

Rotational constants (GHz): 0.326, 0.145, 0.130

47
CN(C)[C@@H]1CC[C@@H](NS(=O)(=O)c2nnc(O)n2CO)[C@H](CO)[C@H]1S C12H23N5O5S2
O -1.523 -1.051 2.104
H -2.008 -1.396 -4.395
S -2.791 -2.117 -0.825
H 0.272 -0.707 2.631
C -1.412 -2.210 -3.988
H -2.546 0.795 -0.509
N 3.513 2.463 1.153
H 0.852 2.229 -1.044
C -2.355 -0.138 1.395
H -0.792 2.183 -1.686
O -0.534 1.537 3.263
H -1.655 -0.070 -2.701
S -0.146 2.598 2.392
N 2.255 3.026 1.234
H 1.171 -0.147 -1.565
H -0.890 -2.694 -4.815
H 0.227 0.614 0.706
C 0.331 0.377 -2.027
C -1.769 0.246 0.037
C 3.490 1.418 1.937
O -0.331 3.960 2.742
H 5.247 0.896 1.650
C 1.907 0.077 3.360
N 2.297 1.244 2.552
H -2.443 0.746 2.019
N -0.879 2.377 0.959
O 1.230 -0.868 2.607
C -0.555 1.170 0.178
H -2.170 -3.145 -1.407
H 1.186 -2.269 -1.869
H 0.655 0.682 -3.020
H -3.350 -0.565 1.271
H 0.876 -3.278 -3.276
C -0.021 1.589 -1.182
H 2.842 -0.360 3.698
H -2.100 -2.945 -3.552
H -1.690 -1.928 1.746
H -0.152 -3.427 -1.850
C 0.399 -2.709 -2.478
N -0.429 -1.681 -3.065
H -0.554 -1.495 -0.254
O 4.497 0.577 2.164
C -0.843 -0.593 -2.188
C -1.357 -0.985 -0.791
H -0.837 3.237 0.425
H 1.326 0.439 4.201
C 1.560 2.300 2.064

**CN(C)[C@@H]1CC[C@@H](O)O[C@@H]1O, C7H15NO3**

Rotational constants (GHz): 1.984, 0.798, 0.685

26
CN(C)[C@@H]1CC[C@@H](O)O[C@@H]1O C7H15NO3
H -1.818 -2.727 -2.367
O -0.114 -1.277 -1.341
H 1.129 1.190 -1.749
H -2.610 -0.588 0.043
H -1.399 0.255 -1.765
O 0.486 0.711 -2.301
C 1.225 2.260 1.205
C -0.377 0.127 -1.404
H 2.233 2.674 1.214
C 2.153 0.203 0.410
C -1.171 -1.972 -0.720
H 2.113 -0.223 1.420
H -0.869 1.609 0.040
H 0.526 3.063 0.979
C -1.783 -1.183 0.432
H 0.115 -0.916 1.377
H -2.200 -1.875 1.161
C -0.224 0.728 0.011
C -0.716 -0.289 1.052
H -0.713 -2.897 -0.365
N 1.141 1.230 0.186
H -1.099 0.220 1.936
H 3.136 0.654 0.278
H 1.008 1.878 2.212
O -2.207 -2.253 -1.628
H 2.035 -0.600 -0.314